Calculated conformers (gas phase, atoms numbered as in the SMILES, hydrogens last, from a machine-learned potential, ±0.004 eV):

C[Si](C)(C)[C@H](CO)[C@H]1CCCCCN[C@@H]1S

| conformer | shape | relative energy (eV) |
| --- | --- | --- |
| 1 | C1-Si2-C5-C6 77°; Si2-C5-C6-O7 -41°; C5-C6-O7-H29 -178°; Si2-C5-C8-C9 84°; N14-C15-S16-H43 -81° | 0.000 |
| 2 | C1-Si2-C5-C6 -82°; Si2-C5-C6-O7 50°; C5-C6-O7-H29 61°; Si2-C5-C8-C9 75°; N14-C15-S16-H43 62° | 0.022 |
| 3 | C1-Si2-C5-C6 176°; Si2-C5-C6-O7 179°; C5-C6-O7-H29 -62°; Si2-C5-C8-C9 -75°; N14-C15-S16-H43 -94° | 0.095 |
| 4 | C1-Si2-C5-C6 172°; Si2-C5-C6-O7 164°; C5-C6-O7-H29 -37°; Si2-C5-C8-C9 55°; N14-C15-S16-H43 45° | 0.099 |
| 5 | C1-Si2-C5-C6 176°; Si2-C5-C6-O7 162°; C5-C6-O7-H29 -178°; Si2-C5-C8-C9 73°; N14-C15-S16-H43 151° | 0.130 |

C[Si](C)(C)[C@H](CO)[C@@H]1CCCCCN[C@H]1S

| conformer | shape | relative energy (eV) |
| --- | --- | --- |
| 1 | C1-Si2-C5-C6 42°; Si2-C5-C6-O7 162°; C5-C6-O7-H29 177°; Si2-C5-C8-C9 50°; N14-C15-S16-H43 94° | 0.000 |
| 2 | C1-Si2-C5-C6 62°; Si2-C5-C6-O7 -70°; C5-C6-O7-H29 -174°; Si2-C5-C8-C9 44°; N14-C15-S16-H43 79° | 0.045 |
| 3 | C1-Si2-C5-C6 156°; Si2-C5-C6-O7 173°; C5-C6-O7-H29 -52°; Si2-C5-C8-C9 -139°; N14-C15-S16-H43 73° | 0.104 |
| 4 | C1-Si2-C5-C6 88°; Si2-C5-C6-O7 -59°; C5-C6-O7-H29 80°; Si2-C5-C8-C9 69°; N14-C15-S16-H43 75° | 0.147 |
| 5 | C1-Si2-C5-C6 172°; Si2-C5-C6-O7 161°; C5-C6-O7-H29 175°; Si2-C5-C8-C9 49°; N14-C15-S16-H43 81° | 0.149 |

CC(C)C[SiH2]CN

| conformer | shape | relative energy (eV) |
| --- | --- | --- |
| 1 | C1-C2-C4-Si5 -175°; C2-C4-Si5-C6 46°; C4-Si5-C6-N7 58°; Si5-C6-N7-H21 -179° | 0.000 |
| 2 | C1-C2-C4-Si5 65°; C2-C4-Si5-C6 54°; C4-Si5-C6-N7 -73°; Si5-C6-N7-H21 -62° | 0.016 |
| 3 | C1-C2-C4-Si5 -170°; C2-C4-Si5-C6 177°; C4-Si5-C6-N7 66°; Si5-C6-N7-H21 -179° | 0.025 |
| 4 | C1-C2-C4-Si5 -179°; C2-C4-Si5-C6 -90°; C4-Si5-C6-N7 -63°; Si5-C6-N7-H21 -65° | 0.026 |
| 5 | C1-C2-C4-Si5 -175°; C2-C4-Si5-C6 167°; C4-Si5-C6-N7 172°; Si5-C6-N7-H21 -60° | 0.041 |

CC(=O)NC[C@H](OC(C)=O)[N+](=O)[O-]

| conformer | shape | relative energy (eV) |
| --- | --- | --- |
| 1 | C1-C2-N4-C5 -171°; C2-N4-C5-C6 73°; N4-C5-C6-O7 -173°; C5-C6-O7-C8 172°; C6-O7-C8-C9 179° | 0.000 |
| 2 | C1-C2-N4-C5 -174°; C2-N4-C5-C6 75°; N4-C5-C6-O7 -171°; C5-C6-O7-C8 171°; C6-O7-C8-C9 177° | 0.005 |
| 3 | C1-C2-N4-C5 -180°; C2-N4-C5-C6 -100°; N4-C5-C6-O7 60°; C5-C6-O7-C8 164°; C6-O7-C8-C9 176° | 0.024 |
| 4 | C1-C2-N4-C5 177°; C2-N4-C5-C6 -77°; N4-C5-C6-O7 -62°; C5-C6-O7-C8 169°; C6-O7-C8-C9 175° | 0.041 |

C#Cc1ncc(N(NC/C=N/O)C(N)=O)nn1

| conformer | shape | relative energy (eV) |
| --- | --- | --- |
| 1 | C5-C6-N7-N8 6°; C6-N7-N8-C9 106°; N7-N8-C9-C10 -75°; N8-C9-C10-N11 111°; C10-N11-O12-H24 -180°; hydrogen bond N14-H···N16 1.90 Å | 0.000 |
| 2 | C5-C6-N7-N8 5°; C6-N7-N8-C9 93°; N7-N8-C9-C10 52°; N8-C9-C10-N11 -107°; C10-N11-O12-H24 180°; hydrogen bond N14-H···N16 1.90 Å | 0.011 |
| 3 | C5-C6-N7-N8 1°; C6-N7-N8-C9 109°; N7-N8-C9-C10 -67°; N8-C9-C10-N11 -110°; C10-N11-O12-H24 -180°; hydrogen bond N14-H···N16 1.90 Å | 0.053 |
| 4 | C5-C6-N7-N8 1°; C6-N7-N8-C9 102°; N7-N8-C9-C10 174°; N8-C9-C10-N11 114°; C10-N11-O12-H24 -180°; hydrogen bond N14-H···N16 1.90 Å | 0.056 |